Calculated geometry (gas phase, Å, at the energy minimum)

**O=C[C@H](O)NC(=O)c1ccccc1, C9H9NO3**

Rotational constants (GHz): 1.813, 0.430, 0.356

22
C9H9NO3
O 1.3323 3.4598 -1.2419
C -0.9457 -1.9244 0.8134
C -0.1198 -0.8546 0.4721
O -1.4692 2.0597 -2.4259
C -0.7126 -2.6391 1.9800
H -1.8819 1.1887 -2.4930
C -0.1133 1.7991 -2.1853
C 0.5694 3.1503 -2.1221
C -0.4170 -0.1348 -0.7990
C 0.9493 -0.5139 1.3004
H 0.5374 -2.8550 3.7125
C 0.3524 -2.2948 2.8070
H 0.3108 1.2253 -3.0177
H 0.5954 1.5872 -0.2203
H -1.3575 -3.4650 2.2433
O -1.1314 -0.6196 -1.6713
H 1.6222 0.2901 1.0348
H -1.7593 -2.1794 0.1503
N 0.1340 1.0915 -0.9640
H 2.0189 -0.9727 3.0996
H 0.3014 3.8358 -2.9384
C 1.1843 -1.2343 2.4654

**Br[C@H](Oc1ccccc1)c1ccccc1, C13H11BrO**

Rotational constants (GHz): 0.834, 0.272, 0.230

26
C13H11BrO
C -1.4966 0.5872 4.1977
H 1.4137 -1.6189 -5.1908
C 1.5547 -0.2376 -2.0896
H 3.0252 -0.6500 -3.5841
C 0.4939 0.2492 2.8888
C -1.5611 0.8973 1.8072
H 1.4290 -0.0211 0.4730
H 1.5439 -0.0054 2.8252
C 0.5044 0.5488 0.4229
H -0.9906 -1.7402 -4.5862
C -0.7121 -0.8534 -2.6637
C -0.1481 0.2604 4.1217
C 0.2063 -0.3172 -1.7652
C 1.9770 -0.7146 -3.3296
H -3.2486 1.1610 3.0970
H -2.1017 1.1432 0.9048
C 1.0739 -1.2561 -4.2318
O -0.3349 0.0982 -0.5698
H 0.4020 0.0097 5.0173
C -2.2002 0.9058 3.0395
Br 1.1358 2.4052 0.0210
H 2.2721 0.2090 -1.4194
H -1.7532 -0.8960 -2.3794
C -0.2757 -1.3214 -3.8925
H -1.9992 0.5911 5.1543
C -0.2102 0.5658 1.7316

**C#C[C@H](N)c1ccccc1, C9H9N**

Rotational constants (GHz): 2.730, 0.959, 0.733

19
C9H9N
H 0.2709 1.3976 1.3526
N -0.6439 -2.3232 0.4251
C 1.3515 1.6423 -1.8506
C -1.0405 -0.9299 0.6530
H 1.9439 2.2815 -2.4899
H -1.0613 -0.0835 4.2941
C -1.0529 -0.3071 3.2564
H -1.2239 -2.9328 0.9879
C 0.4077 1.1428 0.3114
H 0.3086 -2.4503 0.7461
C 0.7662 0.4879 -2.3637
H -0.4385 -1.2383 -1.9322
C -0.1784 -0.0112 -0.1969
C -1.0429 -0.5562 2.0763
H 0.9032 0.2278 -3.4039
C 0.0065 -0.3339 -1.5428
C 1.1705 1.9664 -0.5132
H -2.0696 -0.8392 0.2956
H 1.6228 2.8593 -0.1054

**C#C[C@H](Oc1ccccc1)c1ccccc1, C15H12O**

Rotational constants (GHz): 1.295, 0.273, 0.255

28
C15H12O
C -2.9720 -0.5030 -3.3786
H -0.6303 3.9484 0.8840
H 4.6965 -1.3426 1.4314
C 1.1928 0.0552 2.2809
H 2.9947 -1.0733 -0.3511
C 3.4125 -0.6014 2.9894
H 1.9030 0.1789 4.2940
H -1.3881 0.4828 -4.4430
C -1.0036 0.4194 -2.3377
C 3.7188 -0.9519 1.6755
H 0.2293 0.4699 2.5325
C -3.4365 -0.9161 -2.1369
C -0.6374 1.7241 0.4489
C -2.6806 -0.6674 -0.9946
C 2.7761 -0.8049 0.6722
O 0.6562 -0.2120 -0.0890
H -3.0380 -0.9942 -0.0267
C 1.5106 -0.3017 0.9748
H 4.1488 -0.7151 3.7714
H -0.0572 0.9370 -2.4076
H -1.1011 -0.2503 0.9907
H -3.5551 -0.6993 -4.2671
C 2.1527 -0.1019 3.2805
C -0.6368 2.9060 0.6822
H -4.3809 -1.4349 -2.0549
C -1.4667 0.0008 -1.0918
C -0.6555 0.2851 0.1477
C -1.7523 0.1624 -3.4772

**C#C[C@H](c1ccccc1)[C@H]1CO1, C11H10O**

Rotational constants (GHz): 1.388, 0.803, 0.601

22
C11H10O
C 2.6368 1.4300 -0.0757
H -0.5866 2.1624 -0.8230
C 1.5137 2.1896 -0.3856
C 1.2990 -0.5721 -0.1854
H -0.4820 0.0199 2.0213
H 3.5910 1.9115 0.0838
H -1.7014 0.0715 -1.4910
H 1.2160 -1.6482 -0.1171
C 0.1710 0.1838 -0.4941
C -1.1913 -0.4520 -0.6774
H -3.0391 -0.8142 0.4571
C 2.5265 0.0480 0.0225
H -1.0792 -4.0803 -1.5366
C -1.5516 -0.0799 1.8901
C -1.1062 -3.0475 -1.2930
C -2.0833 -0.3102 0.5521
C 0.2878 1.5696 -0.5935
H 1.5915 3.2645 -0.4663
C -1.1286 -1.8709 -1.0330
H 3.3957 -0.5498 0.2579
O -2.1593 0.9815 1.1371
H -2.1204 -0.4072 2.7499

**C#C[C@H](c1ccccc1)[C@@H]1CO1, C11H10O**

Rotational constants (GHz): 1.504, 0.719, 0.520

22
C11H10O
H 3.1186 2.9262 0.9131
C 0.7084 -0.7331 1.6307
H -0.4129 -1.9780 -0.9582
H 2.5094 -1.9795 1.7911
C -1.9045 1.5499 -1.4206
C 1.0733 -0.1294 0.2872
H 0.0458 -0.1277 2.2399
H -2.3178 2.5408 -1.5456
C 1.5871 -1.6961 2.2827
C -2.0050 -0.8194 -1.8151
H -0.2197 2.2384 -0.2782
C -0.1789 0.1119 -0.5362
C -2.5471 0.4519 -1.9783
C 1.8749 1.0751 0.5060
H 1.6908 -0.8673 -0.2316
C -0.8284 -0.9889 -1.0969
C 2.5322 2.0603 0.7298
H -2.4977 -1.6786 -2.2478
H 1.5651 -1.8014 3.3588
H -3.4617 0.5842 -2.5385
O 0.3918 -2.1207 1.6104
C -0.7238 1.3812 -0.7026